Calculated vibrations (isolated molecules, harmonic)

CO/C(Cc1ccc(C#N)cc1)=N\CN(C)C, C13H17N3O:

Harmonic vibrations (cm^-1): 13, 27, 46, 50, 89, 99, 108, 125, 150, 205, 208, 239, 245, 257, 267, 300, 349, 398, 408, 416, 437, 445, 464, 548, 552, 562, 604, 657, 689, 715, 772, 816, 842, 857, 866, 871, 940, 978, 998, 1009, 1033, 1042, 1072, 1083, 1119, 1128, 1133, 1170, 1180, 1194, 1198, 1208, 1216, 1220, 1228, 1295, 1302, 1326, 1332, 1361, 1368, 1388, 1437, 1446, 1461, 1476, 1479, 1487, 1487, 1500, 1513, 1514, 1515, 1527, 1546, 1611, 1659, 1733, 2281, 2974, 2983, 3024, 3041, 3066, 3072, 3073, 3075, 3114, 3117, 3117, 3120, 3161, 3179, 3185, 3208, 3209
Zero-point energy: 178.1 kcal/mol
Entropy at 298.15 K (vibrations below 60 cm^-1 counted as 60): 561.6 J/(mol K)
Rotational constants (GHz): 0.875, 0.210, 0.185

CO/C(Cc1ccc(C#N)cc1)=N/COC(C)=O, C13H14N2O3:

Harmonic vibrations (cm^-1): 12, 28, 37, 47, 55, 76, 91, 103, 139, 177, 184, 202, 226, 254, 276, 311, 372, 393, 407, 412, 461, 473, 520, 548, 555, 596, 617, 655, 668, 702, 718, 771, 831, 853, 858, 865, 879, 947, 981, 994, 1002, 1041, 1055, 1068, 1074, 1125, 1130, 1138, 1184, 1198, 1200, 1218, 1228, 1234, 1275, 1293, 1320, 1327, 1348, 1374, 1406, 1438, 1445, 1478, 1480, 1487, 1488, 1491, 1508, 1522, 1548, 1612, 1660, 1724, 1792, 2280, 3061, 3068, 3070, 3073, 3126, 3137, 3142, 3143, 3174, 3182, 3183, 3184, 3209, 3210
Zero-point energy: 159.3 kcal/mol
Entropy at 298.15 K (vibrations below 60 cm^-1 counted as 60): 574.7 J/(mol K)
Rotational constants (GHz): 0.701, 0.211, 0.180

CO/C(Cc1ccc(C#N)cc1)=N\COC(C)=O, C13H14N2O3:

Harmonic vibrations (cm^-1): 26, 37, 47, 50, 60, 83, 96, 98, 114, 142, 176, 206, 235, 245, 284, 311, 347, 359, 409, 422, 453, 463, 510, 548, 556, 600, 614, 656, 658, 710, 719, 776, 822, 843, 856, 863, 876, 952, 980, 1008, 1016, 1039, 1072, 1079, 1082, 1108, 1134, 1138, 1177, 1181, 1200, 1214, 1222, 1232, 1274, 1294, 1308, 1316, 1338, 1370, 1405, 1432, 1447, 1477, 1481, 1488, 1488, 1494, 1513, 1516, 1548, 1611, 1659, 1745, 1793, 2281, 3045, 3066, 3069, 3070, 3120, 3126, 3130, 3143, 3165, 3178, 3181, 3184, 3208, 3210
Zero-point energy: 159.1 kcal/mol
Entropy at 298.15 K (vibrations below 60 cm^-1 counted as 60): 578.3 J/(mol K)
Rotational constants (GHz): 0.614, 0.235, 0.185

CO/C(Cc1ccc(C#N)cc1)=N/CP(C)C, C13H17N2OP:

Harmonic vibrations (cm^-1): 30, 44, 48, 69, 82, 89, 108, 138, 179, 182, 203, 207, 222, 239, 256, 265, 282, 294, 353, 406, 410, 426, 458, 465, 548, 555, 590, 655, 668, 684, 716, 726, 742, 768, 778, 825, 837, 848, 858, 875, 914, 927, 956, 970, 980, 996, 1041, 1056, 1098, 1129, 1184, 1186, 1200, 1219, 1224, 1229, 1244, 1279, 1297, 1309, 1323, 1325, 1343, 1358, 1445, 1462, 1466, 1469, 1475, 1477, 1482, 1490, 1492, 1508, 1547, 1612, 1660, 1728, 2281, 3016, 3027, 3033, 3053, 3067, 3073, 3116, 3123, 3123, 3125, 3127, 3131, 3168, 3182, 3190, 3210, 3211
Zero-point energy: 173.7 kcal/mol
Entropy at 298.15 K (vibrations below 60 cm^-1 counted as 60): 576.0 J/(mol K)
Rotational constants (GHz): 0.590, 0.277, 0.226

CO/C(Cc1ccc(C#N)cc1)=N\CP(C)C, C13H17N2OP:

Harmonic vibrations (cm^-1): 19, 26, 37, 47, 58, 83, 101, 117, 142, 181, 198, 202, 209, 211, 239, 269, 274, 313, 363, 381, 408, 418, 451, 508, 549, 555, 600, 656, 678, 686, 713, 726, 734, 764, 808, 820, 836, 849, 858, 867, 893, 938, 960, 970, 979, 998, 1041, 1068, 1116, 1128, 1172, 1180, 1198, 1216, 1218, 1226, 1251, 1262, 1298, 1305, 1314, 1329, 1332, 1367, 1445, 1466, 1467, 1476, 1477, 1480, 1484, 1489, 1513, 1515, 1546, 1612, 1659, 1720, 2280, 3023, 3025, 3027, 3040, 3067, 3083, 3111, 3113, 3118, 3120, 3126, 3132, 3161, 3178, 3186, 3209, 3209
Zero-point energy: 173.4 kcal/mol
Entropy at 298.15 K (vibrations below 60 cm^-1 counted as 60): 586.9 J/(mol K)
Rotational constants (GHz): 1.202, 0.154, 0.150

CO/C(Cc1ccc(C(F)(F)F)cc1)=N\CCN, C12H15F3N2O:

Harmonic vibrations (cm^-1): 6, 16, 28, 44, 53, 87, 101, 115, 147, 178, 204, 220, 239, 269, 280, 329, 346, 361, 400, 409, 414, 442, 489, 504, 582, 588, 604, 631, 654, 721, 742, 779, 813, 831, 857, 863, 870, 882, 921, 959, 980, 998, 1038, 1053, 1091, 1101, 1118, 1128, 1139, 1177, 1177, 1180, 1203, 1206, 1207, 1220, 1224, 1253, 1298, 1315, 1341, 1345, 1359, 1369, 1388, 1439, 1451, 1470, 1476, 1487, 1513, 1514, 1516, 1559, 1629, 1651, 1668, 1733, 2986, 3023, 3041, 3066, 3071, 3076, 3118, 3120, 3160, 3177, 3188, 3211, 3212, 3499, 3587
Zero-point energy: 165.2 kcal/mol
Entropy at 298.15 K (vibrations below 60 cm^-1 counted as 60): 574.6 J/(mol K)
Rotational constants (GHz): 0.902, 0.156, 0.147